Computed effects of one substituent (gas phase, 298.15 K, ±2 kJ/mol)

Bond dissociation enthalpy

substituent	molecule	product	bond dissociation enthalpy (kJ/mol)
formyl	O=CCC#CCCO	[CH2]C=O + [C]#CCCO	490.6
amino	NCC#CCCO	[CH2]N + [C]#CCCO	486.2
dimethylamino	CN(C)CC#CCCO	[CH2]N(C)C + [C]#CCCO	484.2
trifluoromethyl	OCCC#CCC(F)(F)F	[C]#CCCO + [CH2]C(F)(F)F	524.8
benzyl	OCCC#CCCc1ccccc1	[C]#CCCO + [CH2]Cc1ccccc1	531.0

substituent	molecule	product	bond dissociation enthalpy (kJ/mol)
methylthio	CSC1CCN(CO)C(=O)C1	CS[C]1CCN(CO)C(=O)C1 + [H]	385.9
acetyl	CC(=O)C1CCN(CO)C(=O)C1	CC(=O)[C]1CCN(CO)C(=O)C1 + [H]	372.4
hydroxymethyl	O=C1CC(CO)CCN1CO	O=C1C[C](CO)CCN1CO + [H]	409.2
hydroxy	O=C1CC(O)CCN1CO	O=C1C[C](O)CCN1CO + [H]	396.8
acetamido	CC(=O)NC1CCN(CO)C(=O)C1	CC(=O)N[C]1CCN(CO)C(=O)C1 + [H]	398.8

Proton affinity

substituent	molecule	product	proton affinity (kJ/mol)
phenyl	O=[N+]([O-])COCc1ccccc1	O=[N+]([O-])C[OH+]Cc1ccccc1	779.6
benzyl	O=[N+]([O-])COCCc1ccccc1	O=[N+]([O-])C[OH+]CCc1ccccc1	783.2
tert-butyl	CC(C)(C)COC[N+](=O)[O-]	CC(C)(C)C[OH+]C[N+](=O)[O-]	769.0
isopropyl	CC(C)COC[N+](=O)[O-]	CC(C)C[OH+]C[N+](=O)[O-]	764.3
methyl	CCOC[N+](=O)[O-]	CC[OH+]C[N+](=O)[O-]	754.5